# Conformers (computed, gas phase, atoms numbered as in the SMILES, hydrogens last, ±0.1 kcal/mol)

## O=C(O)C[C@H](Cl)Cc1ccncc1

| conformer | shape | energy above the lowest (kcal/mol) |
| --- | --- | --- |
| 1 | O1-C2-O3-H14 1°; O1-C2-C4-C5 6°; C2-C4-C5-Cl6 -172°; C4-C5-C7-C8 47°; C5-C7-C8-C9 -96° | 0.00 |
| 2 | O1-C2-O3-H14 1°; O1-C2-C4-C5 8°; C2-C4-C5-Cl6 -167°; C4-C5-C7-C8 -171°; C5-C7-C8-C9 79° | 0.03 |
| 3 | O1-C2-O3-H14 -1°; O1-C2-C4-C5 58°; C2-C4-C5-Cl6 60°; C4-C5-C7-C8 -62°; C5-C7-C8-C9 99° | 0.40 |
| 4 | O1-C2-O3-H14 0°; O1-C2-C4-C5 -31°; C2-C4-C5-Cl6 -70°; C4-C5-C7-C8 -64°; C5-C7-C8-C9 -67° | 0.42 |
| 5 | O1-C2-O3-H14 0°; O1-C2-C4-C5 -32°; C2-C4-C5-Cl6 -70°; C4-C5-C7-C8 53°; C5-C7-C8-C9 85° | 1.10 |

## O=C(O)CC(Cl)Cl

| conformer | shape | energy above the lowest (kcal/mol) |
| --- | --- | --- |
| 1 | O1-C2-O3-H8 -1°; O1-C2-C4-C5 -26°; C2-C4-C5-Cl6 168° | 0.00 |
| 2 | O1-C2-O3-H8 1°; O1-C2-C4-C5 -134°; C2-C4-C5-Cl6 61° | 0.61 |
| 3 | O1-C2-O3-H8 0°; O1-C2-C4-C5 0°; C2-C4-C5-Cl6 -63° | 2.80 |
| 4 | O1-C2-O3-H8 1°; O1-C2-C4-C5 -73°; C2-C4-C5-Cl6 -58° | 3.38 |
| 5 | O1-C2-O3-H8 178°; O1-C2-C4-C5 -27°; C2-C4-C5-Cl6 167° | 5.27 |

## O=C(O)C[C@H](Cl)OC(F)(F)F

| conformer | shape | energy above the lowest (kcal/mol) |
| --- | --- | --- |
| 1 | O1-C2-O3-H12 1°; O1-C2-C4-C5 26°; C2-C4-C5-Cl6 -169°; C4-C5-O7-C8 -151°; C5-O7-C8-F9 -61° | 0.00 |
| 2 | O1-C2-O3-H12 -1°; O1-C2-C4-C5 -26°; C2-C4-C5-Cl6 -70°; C4-C5-O7-C8 -147°; C5-O7-C8-F9 -177° | 0.33 |
| 3 | O1-C2-O3-H12 1°; O1-C2-C4-C5 -139°; C2-C4-C5-Cl6 -177°; C4-C5-O7-C8 -150°; C5-O7-C8-F9 -179° | 0.73 |
| 4 | O1-C2-O3-H12 -2°; O1-C2-C4-C5 137°; C2-C4-C5-Cl6 -61°; C4-C5-O7-C8 -146°; C5-O7-C8-F9 64° | 0.96 |

## O=C(O)C[C@H]([SiH3])Cl

| conformer | shape | energy above the lowest (kcal/mol) |
| --- | --- | --- |
| 1 | O1-C2-O3-H8 0°; O1-C2-C4-C5 31°; C2-C4-C5-Si6 -172° | 0.00 |
| 2 | O1-C2-O3-H8 0°; O1-C2-C4-C5 -30°; C2-C4-C5-Si6 50° | 0.05 |
| 3 | O1-C2-O3-H8 -1°; O1-C2-C4-C5 -15°; C2-C4-C5-Si6 -74° | 0.28 |
| 4 | O1-C2-O3-H8 1°; O1-C2-C4-C5 -134°; C2-C4-C5-Si6 179° | 0.61 |
| 5 | O1-C2-O3-H8 0°; O1-C2-C4-C5 130°; C2-C4-C5-Si6 -65° | 1.18 |

## O=C[C@H](Cl)CC(F)(F)F

| conformer | shape | energy above the lowest (kcal/mol) |
| --- | --- | --- |
| 1 | O1-C2-C3-Cl4 137°; C2-C3-C5-C6 -160°; C3-C5-C6-F7 56° | 0.00 |
| 2 | O1-C2-C3-Cl4 115°; C2-C3-C5-C6 -89°; C3-C5-C6-F7 175° | 0.51 |
| 3 | O1-C2-C3-Cl4 -115°; C2-C3-C5-C6 -68°; C3-C5-C6-F7 -58° | 0.91 |
| 4 | O1-C2-C3-Cl4 -177°; C2-C3-C5-C6 67°; C3-C5-C6-F7 -42° | 1.68 |

## O=C[C@H](Cl)CCCO

| conformer | shape | energy above the lowest (kcal/mol) |
| --- | --- | --- |
| 1 | O1-C2-C3-Cl4 -154°; C2-C3-C5-C6 -59°; C3-C5-C6-C7 -64°; C5-C6-C7-O8 62°; C6-C7-O8-H17 43°; hydrogen bond O8-H···O1 2.15 Å | 0.00 |
| 2 | O1-C2-C3-Cl4 170°; C2-C3-C5-C6 74°; C3-C5-C6-C7 -59°; C5-C6-C7-O8 67°; C6-C7-O8-H17 53° | 0.57 |
| 3 | O1-C2-C3-Cl4 131°; C2-C3-C5-C6 -178°; C3-C5-C6-C7 174°; C5-C6-C7-O8 -64°; C6-C7-O8-H17 177° | 1.02 |
| 4 | O1-C2-C3-Cl4 143°; C2-C3-C5-C6 64°; C3-C5-C6-C7 -174°; C5-C6-C7-O8 59°; C6-C7-O8-H17 60° | 1.18 |
| 5 | O1-C2-C3-Cl4 -136°; C2-C3-C5-C6 -68°; C3-C5-C6-C7 -179°; C5-C6-C7-O8 61°; C6-C7-O8-H17 179° | 1.20 |